## Geometry (computed, isolated molecules, Å, at the energy minimum)

23
C7H11N5
N -4.3301 1.8790 1.2954
H 3.8665 -0.4428 -1.4856
H 1.2800 -0.4085 1.3119
C -2.4781 1.0785 0.9427
H 1.6053 1.1684 -1.1665
N 2.5697 -1.8812 -0.6458
C 2.8016 -0.6438 -1.3882
H 2.7495 0.9031 0.1414
H 0.5004 -1.9379 -1.1763
H -5.1342 2.2702 1.7542
H -0.7765 0.1985 -0.8970
C 1.0061 -0.4001 0.2572
H -0.7770 0.5176 2.1471
N -3.2343 1.5194 1.9444
C 2.0680 0.4042 -0.5437
N -3.1154 1.1785 -0.2557
N -4.2902 1.6895 -0.0087
C 1.1549 -1.8227 -0.2991
H 2.3641 -0.6788 -2.3949
H 2.7879 -2.6986 -1.1991
C -1.1353 0.5546 1.1266
H 0.8911 -2.5865 0.4296
C -0.3741 0.1392 0.1099
SMILES: C(=C\[C@@H]1CCNC1)/c1nn[nH]n1

42
C14H24N2OS
C -1.2196 -0.3035 -0.4437
H -0.6890 2.1751 -1.1821
H -3.2560 2.6503 1.6512
H -1.5610 -1.2524 -0.0474
H -0.3005 -3.7515 -2.7025
C 1.6314 -2.7155 -0.2958
C -0.1121 2.7768 0.7860
H -1.1262 2.2595 2.6285
H -1.7266 -1.9225 -2.3112
O -1.8026 4.0814 1.9403
H -2.0374 4.0973 -0.7422
H 1.1547 -2.7665 -2.7102
N 2.0123 -3.3501 0.9582
H 0.4249 -4.2443 -0.7064
H 4.0369 -2.8820 1.3003
H 2.4546 -2.8743 -1.0120
H 0.3295 3.6762 0.3516
H -3.6188 4.2886 1.0983
C -0.7465 3.1515 2.1136
H 3.7287 -0.8894 0.1318
S 1.4005 -0.1073 -1.3398
H 2.8642 -0.2454 1.5247
H -0.5785 -1.4543 -3.5514
H 0.6898 2.0525 0.9382
C 3.0566 -2.4575 1.5095
C -2.8389 3.5314 1.1471
C -0.6773 -1.6739 -2.4863
C 2.9017 -1.0723 0.8187
H -2.1997 0.7204 1.0646
H 1.1975 -3.3112 1.5625
C 0.1851 -2.9040 -2.2180
C -2.3466 3.1749 -0.2463
H -0.6177 0.4586 -2.3295
N 0.3823 -3.2377 -0.8011
H -0.0226 3.6345 2.7666
C 1.5949 -1.2320 0.0480
C -0.3784 -0.3917 -1.6892
H -3.1639 2.7418 -0.8265
C -1.1519 2.2119 -0.1958
H 0.7493 -1.0729 0.7215
H 2.9479 -2.3931 2.5896
C -1.5708 0.8226 0.1868
SMILES: C(=C/[C@@H]1CCN[C@@H]2NCC[C@H]2S1)/C1CCOCC1

42
C14H24N2OS
H 4.7402 -0.0989 -0.4342
H 2.9162 -1.4740 0.8593
H -3.7541 -2.7762 1.8052
C -3.9817 -2.1800 0.9256
H -4.8794 -0.1893 1.1627
C -3.0088 -0.1130 0.0502
N -1.8739 -1.3103 -1.8325
S -1.3729 0.2203 0.7566
H -2.6357 0.1586 -3.1818
C -0.3239 0.6857 -0.6818
H 4.2427 2.1731 1.5408
C -1.7081 -0.1299 -2.6686
H 1.3785 -0.6873 1.2312
C -3.0109 -1.2806 -0.9519
H -2.1049 -2.5737 0.2473
H -3.4584 -0.4320 2.1636
H -1.9394 -2.1393 -2.4072
C 2.6901 0.4578 -0.0745
H -3.9684 -1.2231 -1.4990
C -1.1607 1.0817 -1.8950
H 5.7810 1.3652 1.2152
H 2.5625 0.9540 2.6695
H 4.3788 1.5741 -0.8600
H -4.9861 -2.4449 0.5955
C -3.8947 -0.6534 1.1902
C 1.8566 1.7101 0.0478
H 2.3621 2.6086 0.3847
H 2.9484 -0.6952 3.1871
H 0.0525 2.7612 -0.0771
O 4.4498 0.2440 2.2270
C 3.0566 0.0194 2.3742
C 0.5499 1.8074 -0.2191
H -3.4154 0.8013 -0.3765
C 4.7023 1.2235 1.2370
H 2.4177 -0.0495 -1.0022
H -1.9593 1.7546 -1.5814
H -0.5265 1.6593 -2.5705
H 0.2685 -0.1915 -0.9329
N -3.0365 -2.4914 -0.1507
C 4.1857 0.7891 -0.1256
C 2.4472 -0.5149 1.0912
H -0.9877 -0.4005 -3.4396
SMILES: C(=C/[C@@H]1CCN[C@H]2NCC[C@H]2S1)/C1CCOCC1